Computed isomers (gas phase, 298.15 K, machine-learned potential, ±1.1 kJ/mol):

**C12H24O2SSi**

isomer: relative enthalpy (kJ/mol)
- CCO[C@@H]1CO[C@@H]2CCS[C@@]2([Si](C)(C)C)C1: 10.9
- CCO[C@@H]1CO[C@H]2CCS[C@]2([Si](C)(C)C)C1: 8.7
- CCO[C@@H]1CO[C@H]2CCS[C@@]2([Si](C)(C)C)C1: 5.9
- CCO[C@@H]1CO[C@@H]2CCS[C@]2([Si](C)(C)C)C1: 0.0

**C7H8N6O**

- COc1ncc(/C=C/c2nnn[nH]2)[nH]1: 22.6
- COc1ncc(/C=C\c2nnn[nH]2)[nH]1: 0.0

**C4H9FSi**

- C/C([SiH3])=C\CF: 186.1
- FC/C=C/C[SiH3]: 180.7
- C=C[SiH2]CCF: 159.1
- F[SiH2]CC1CC1: 0.0

**C8H10N2O2S**

- CCOc1nccc(/C=N\O)c1S: 10.3
- CCOc1nccc(/C=N/O)c1S: 0.0

**C9H18F3N3S**

- CN(C)[C@@]1(C(F)(F)F)C[C@H](S)CC[C@@H]1NN: 23.1
- CN(C)[C@@]1(C(F)(F)F)C[C@@H](S)CC[C@@H]1NN: 15.5
- CN(C)[C@@]1(C(F)(F)F)C[C@H](S)CC[C@H]1NN: 4.6
- CN(C)[C@@]1(C(F)(F)F)C[C@@H](S)CC[C@H]1NN: 0.0

**C12H22O**

- CC(C)CC(=O)/C=C\CC(C)(C)C: 7.9
- CC(C)CC(=O)/C=C/CC(C)(C)C: 0.0

**C10H10N2O3**

- COc1ccc(/C=C\C=N/[N+](=O)[O-])cc1: 19.1
- COc1ccc(/C=C\C=N\[N+](=O)[O-])cc1: 13.0
- COc1ccc(/C=C/C=N\[N+](=O)[O-])cc1: 5.1
- COc1ccc(/C=C/C=N/[N+](=O)[O-])cc1: 0.0

**C12H15ClO3S**

- C[C@@H](Cc1ccc(Cl)cc1)OC(=O)C[S@](C)=O: 1.8
- C[C@@H](Cc1ccc(Cl)cc1)OC(=O)C[S@@](C)=O: 0.0